# Conformers, calculated (isolated molecules, atoms numbered as in the SMILES, hydrogens last, ±0.1 kcal/mol)

## C[S@](=O)C1=C[C@@H]1C(F)F

{"conformer": "1", "shape": "C1-S2-C4-C5 133°; C5-C6-C7-F8 98°", "delta_e_kcal_per_mol": 0.00}
{"conformer": "2", "shape": "C1-S2-C4-C5 -149°; C5-C6-C7-F8 -158°", "delta_e_kcal_per_mol": 1.49}
{"conformer": "3", "shape": "C1-S2-C4-C5 -142°; C5-C6-C7-F8 82°", "delta_e_kcal_per_mol": 1.49}
{"conformer": "4", "shape": "C1-S2-C4-C5 -114°; C5-C6-C7-F8 99°", "delta_e_kcal_per_mol": 1.96}
{"conformer": "5", "shape": "C1-S2-C4-C5 -20°; C5-C6-C7-F8 -147°", "delta_e_kcal_per_mol": 2.87}

15
C[S@](=O)C1=C[C@@H]1C(F)F conformer 1, 0.00 kcal/mol
C 1.56 -1.35 0.66
S -0.10 -2.03 0.46
O -0.04 -3.05 -0.60
C -0.78 -0.56 -0.22
C -1.49 0.01 -1.14
C -1.17 0.86 0.05
C -0.12 1.92 -0.05
F -0.69 3.14 -0.26
F 0.57 2.01 1.13
H 1.51 -0.47 1.30
H 2.15 -2.13 1.12
H 1.95 -1.11 -0.33
H -2.04 -0.05 -2.06
H -1.94 1.08 0.79
H 0.60 1.73 -0.84

15
C[S@](=O)C1=C[C@@H]1C(F)F conformer 2, 1.49 kcal/mol
C 1.59 1.61 -0.75
S 0.33 0.87 -1.78
O -0.89 1.67 -1.61
C 0.13 -0.55 -0.74
C -0.15 -1.80 -0.61
C -0.14 -1.00 0.67
C -1.43 -0.63 1.32
F -1.25 0.45 2.12
F -1.86 -1.64 2.12
H 1.17 1.77 0.25
H 1.85 2.57 -1.20
H 2.47 0.96 -0.71
H -0.29 -2.78 -1.03
H 0.68 -1.11 1.37
H -2.22 -0.40 0.60

15
C[S@](=O)C1=C[C@@H]1C(F)F conformer 3, 1.49 kcal/mol
C 0.64 2.21 -0.80
S 0.30 0.77 -1.80
O -1.15 0.73 -2.03
C 0.62 -0.38 -0.51
C 1.10 -1.52 -0.11
C 0.18 -0.82 0.87
C -1.21 -1.33 1.06
F -1.21 -2.38 1.93
F -1.98 -0.37 1.63
H -0.04 2.20 0.05
H 1.68 2.20 -0.48
H 0.45 3.08 -1.43
H 1.71 -2.39 -0.27
H 0.60 -0.34 1.75
H -1.68 -1.66 0.14

15
C[S@](=O)C1=C[C@@H]1C(F)F conformer 4, 1.96 kcal/mol
C -0.34 2.03 -1.53
S -0.23 0.27 -1.88
O -1.60 -0.27 -1.77
C 0.59 -0.12 -0.37
C 1.61 -0.54 0.30
C 0.34 -0.39 1.08
C -0.43 -1.61 1.50
F -0.13 -1.90 2.80
F -0.06 -2.68 0.75
H -0.87 2.17 -0.59
H -0.90 2.47 -2.35
H 0.66 2.45 -1.48
H 2.65 -0.82 0.35
H 0.21 0.44 1.77
H -1.51 -1.51 1.42

## C[S@](=O)C1=C[C@H]1C1CC1

{"conformer": "1", "shape": "C1-S2-C4-C5 129°; C5-C6-C7-C8 123°", "delta_e_kcal_per_mol": 0.00}
{"conformer": "2", "shape": "C1-S2-C4-C5 126°; C5-C6-C7-C8 8°", "delta_e_kcal_per_mol": 0.21}
{"conformer": "3", "shape": "C1-S2-C4-C5 129°; C5-C6-C7-C8 175°", "delta_e_kcal_per_mol": 0.34}
{"conformer": "4", "shape": "C1-S2-C4-C5 -123°; C5-C6-C7-C8 169°", "delta_e_kcal_per_mol": 0.85}

19
C[S@](=O)C1=C[C@H]1C1CC1 conformer 1, 0.00 kcal/mol
C 1.07 1.39 2.25
S 0.71 -0.36 1.98
O 1.78 -1.14 2.62
C 1.01 -0.30 0.26
C 1.62 -0.81 -0.77
C 0.56 0.21 -1.09
C -0.76 -0.19 -1.67
C -2.03 0.19 -0.95
C -1.59 -1.25 -1.01
H 0.91 1.57 3.31
H 2.10 1.57 1.98
H 0.39 1.99 1.65
H 2.34 -1.51 -1.15
H 0.88 1.21 -1.38
H -0.81 -0.14 -2.75
H -1.92 0.69 0.00
H -2.89 0.49 -1.53
H -1.20 -1.69 -0.11
H -2.15 -1.92 -1.65

19
C[S@](=O)C1=C[C@H]1C1CC1 conformer 2, 0.21 kcal/mol
C 3.03 -1.12 -0.60
S 2.40 0.52 -0.22
O 3.23 1.07 0.87
C 0.89 -0.05 0.45
C 0.08 -0.03 1.46
C -0.47 -0.65 0.20
C -1.51 0.05 -0.62
C -1.89 1.46 -0.31
C -2.85 0.34 -0.01
H 3.12 -1.67 0.34
H 2.35 -1.61 -1.29
H 4.01 -0.98 -1.05
H -0.12 0.27 2.47
H -0.53 -1.73 0.16
H -1.52 -0.23 -1.67
H -2.12 2.12 -1.13
H -1.40 1.93 0.53
H -2.98 0.06 1.03
H -3.73 0.24 -0.62

19
C[S@](=O)C1=C[C@H]1C1CC1 conformer 3, 0.34 kcal/mol
C -2.73 -0.80 -1.21
S -1.25 -1.81 -1.40
O -1.64 -3.22 -1.19
C -0.47 -1.22 0.05
C 0.13 -1.51 1.16
C 0.21 -0.07 0.74
C 1.48 0.52 0.22
C 1.48 1.93 -0.29
C 2.15 1.61 1.02
H -3.37 -1.02 -2.06
H -2.44 0.25 -1.20
H -3.21 -1.08 -0.28
H 0.44 -2.26 1.87
H -0.42 0.66 1.26
H 2.13 -0.18 -0.29
H 0.54 2.47 -0.24
H 2.10 2.17 -1.14
H 1.66 1.92 1.93
H 3.23 1.63 1.05

19
C[S@](=O)C1=C[C@H]1C1CC1 conformer 4, 0.85 kcal/mol
C 1.98 -0.78 1.57
S 2.13 -1.81 0.11
O 3.03 -1.10 -0.82
C 0.49 -1.51 -0.43
C -0.68 -1.96 -0.77
C -0.47 -0.48 -0.95
C -1.10 0.52 -0.03
C -0.66 1.95 -0.10
C -2.02 1.56 -0.60
H 1.25 -1.21 2.25
H 1.69 0.22 1.26
H 2.97 -0.76 2.04
H -1.38 -2.78 -0.85
H -0.31 -0.10 -1.95
H -1.35 0.13 0.96
H 0.09 2.19 -0.84
H -0.60 2.52 0.82
H -2.88 1.86 -0.02
H -2.18 1.54 -1.67

## C[S@](=O)C1=C[C@@H]1C1CC1

{"conformer": "1", "shape": "C1-S2-C4-C5 -126°; C5-C6-C7-C8 -54°", "delta_e_kcal_per_mol": 0.00}
{"conformer": "2", "shape": "C1-S2-C4-C5 -136°; C5-C6-C7-C8 -177°", "delta_e_kcal_per_mol": 1.57}
{"conformer": "3", "shape": "C1-S2-C4-C5 -32°; C5-C6-C7-C8 -172°", "delta_e_kcal_per_mol": 1.69}

19
C[S@](=O)C1=C[C@@H]1C1CC1 conformer 1, 0.00 kcal/mol
C -2.51 0.28 -1.39
S -0.95 -0.36 -2.01
O -0.81 -1.73 -1.45
C 0.03 0.71 -1.01
C 0.97 1.59 -0.94
C 0.42 1.12 0.38
C 1.19 0.21 1.28
C 1.73 -1.09 0.78
C 0.58 -1.09 1.74
H -3.29 -0.33 -1.85
H -2.53 0.17 -0.31
H -2.62 1.32 -1.69
H 1.68 2.24 -1.43
H -0.26 1.79 0.91
H 1.79 0.72 2.02
H 2.70 -1.41 1.14
H 1.50 -1.37 -0.24
H 0.75 -1.41 2.75
H -0.38 -1.36 1.32

19
C[S@](=O)C1=C[C@@H]1C1CC1 conformer 2, 1.57 kcal/mol
C -0.52 2.64 -1.48
S 1.11 2.33 -0.78
O 1.82 1.46 -1.73
C 0.51 1.29 0.51
C 0.54 0.95 1.76
C -0.19 -0.01 0.85
C 0.41 -1.32 0.47
C -0.32 -2.20 -0.49
C -0.24 -2.58 0.96
H -0.36 3.24 -2.37
H -0.97 1.69 -1.73
H -1.12 3.18 -0.75
H 0.88 1.15 2.77
H -1.28 -0.01 0.88
H 1.49 -1.32 0.40
H 0.26 -2.76 -1.20
H -1.27 -1.84 -0.86
H 0.39 -3.41 1.23
H -1.14 -2.48 1.56

19
C[S@](=O)C1=C[C@@H]1C1CC1 conformer 3, 1.69 kcal/mol
C -0.14 3.07 -1.80
S -0.71 1.37 -1.84
O -2.18 1.40 -1.69
C -0.00 0.94 -0.29
C 0.94 1.06 0.60
C 0.02 -0.12 0.78
C 0.48 -1.51 0.50
C -0.54 -2.62 0.52
C 0.48 -2.51 1.62
H -0.59 3.57 -0.95
H 0.95 3.07 -1.73
H -0.46 3.53 -2.73
H 1.83 1.56 0.93
H -0.75 -0.06 1.54
H 1.27 -1.59 -0.23
H -0.43 -3.42 -0.20
H -1.56 -2.34 0.75
H 1.27 -3.24 1.65
H 0.14 -2.17 2.58

## C[S@](=O)C1=C[C@H]1F

{"conformer": "1", "shape": "C1-S2-C4-C5 129°", "delta_e_kcal_per_mol": 0.00}
{"conformer": "2", "shape": "C1-S2-C4-C5 -116°", "delta_e_kcal_per_mol": 0.37}

12
C[S@](=O)C1=C[C@H]1F conformer 1, 0.00 kcal/mol
C 0.24 1.91 -0.15
S -1.23 0.86 -0.17
O -1.98 1.12 1.07
C -0.33 -0.64 0.03
C -0.21 -1.75 0.71
C 0.61 -1.63 -0.49
F 0.25 -2.36 -1.61
H 0.74 1.79 0.81
H -0.12 2.93 -0.27
H 0.88 1.63 -0.98
H -0.53 -2.36 1.54
H 1.69 -1.50 -0.49

12
C[S@](=O)C1=C[C@H]1F conformer 2, 0.37 kcal/mol
C 0.49 -1.78 0.37
S 0.67 -0.84 -1.15
O 2.07 -0.38 -1.21
C -0.29 0.52 -0.56
C -1.35 1.28 -0.64
C -0.34 1.67 0.35
F -0.61 1.42 1.69
H -0.56 -2.04 0.51
H 0.86 -1.18 1.20
H 1.09 -2.68 0.24
H -2.32 1.48 -1.06
H 0.29 2.54 0.26

## C[S@](=O)C1=C[C@@H]1F

{"conformer": "1", "shape": "C1-S2-C4-C5 124°", "delta_e_kcal_per_mol": 0.00}
{"conformer": "2", "shape": "C1-S2-C4-C5 -29°", "delta_e_kcal_per_mol": 2.12}

12
C[S@](=O)C1=C[C@@H]1F conformer 1, 0.00 kcal/mol
C 0.22 -1.71 -0.70
S -0.61 -1.19 0.82
O -2.06 -1.38 0.63
C -0.23 0.51 0.57
C -0.65 1.74 0.46
C 0.80 1.55 0.40
F 1.43 1.62 -0.83
H 0.13 -2.79 -0.74
H -0.29 -1.24 -1.54
H 1.26 -1.41 -0.65
H -1.48 2.43 0.40
H 1.49 1.86 1.17

12
C[S@](=O)C1=C[C@@H]1F conformer 2, 2.12 kcal/mol
C 1.61 1.11 -0.40
S 0.74 -0.21 -1.25
O -0.00 0.40 -2.37
C -0.40 -0.48 0.07
C -0.72 -0.46 1.34
C -1.69 -1.08 0.43
F -1.79 -2.46 0.44
H 0.92 1.93 -0.21
H 2.40 1.44 -1.07
H 2.04 0.72 0.52
H -0.45 -0.25 2.35
H -2.65 -0.65 0.16

## C[S@](=O)[C@H]1C=C1C(=O)O

{"conformer": "1", "shape": "C1-S2-C4-C5 38°; C5-C6-C7-O8 -52°; C6-C7-O9-H15 -5°; hydrogen bond O9-H···O3 1.71 Å", "delta_e_kcal_per_mol": 0.00}
{"conformer": "2", "shape": "C1-S2-C4-C5 -149°; C5-C6-C7-O8 173°; C6-C7-O9-H15 179°", "delta_e_kcal_per_mol": 3.82}
{"conformer": "3", "shape": "C1-S2-C4-C5 -151°; C5-C6-C7-O8 -3°; C6-C7-O9-H15 -180°", "delta_e_kcal_per_mol": 4.42}

15
C[S@](=O)[C@H]1C=C1C(=O)O conformer 1, 0.00 kcal/mol
C 0.32 0.64 2.20
S 0.27 1.47 0.61
O -1.17 1.43 0.20
C 1.07 0.17 -0.39
C 0.80 -1.27 -0.14
C 0.11 -0.74 -1.09
C -0.93 -0.80 -2.15
O -0.93 -1.65 -2.99
O -1.83 0.18 -2.08
H -0.16 -0.33 2.09
H 1.36 0.53 2.51
H -0.23 1.26 2.90
H 1.97 0.52 -0.87
H 1.03 -2.12 0.48
H -1.67 0.72 -1.28

15
C[S@](=O)[C@H]1C=C1C(=O)O conformer 2, 3.82 kcal/mol
C 1.17 1.84 -0.63
S 1.48 0.82 0.82
O 2.95 0.64 0.91
C 0.80 -0.68 0.10
C 0.14 -1.68 1.00
C -0.65 -0.97 0.26
C -1.99 -0.58 -0.18
O -2.20 0.33 -0.93
O -2.94 -1.36 0.36
H 1.54 2.84 -0.40
H 0.10 1.86 -0.83
H 1.73 1.42 -1.47
H 1.35 -1.00 -0.78
H 0.31 -2.45 1.74
H -3.79 -1.02 0.03

15
C[S@](=O)[C@H]1C=C1C(=O)O conformer 3, 4.42 kcal/mol
C -1.51 0.86 1.28
S 0.25 0.80 1.63
O 0.63 2.13 2.16
C 0.75 0.76 -0.10
C 2.04 0.07 -0.46
C 0.95 -0.55 -0.78
C 0.33 -1.73 -1.40
O 0.93 -2.61 -1.94
O -1.01 -1.69 -1.29
H -1.71 1.74 0.67
H -1.81 -0.05 0.77
H -2.02 0.95 2.24
H 0.42 1.65 -0.64
H 3.11 0.15 -0.44
H -1.34 -2.49 -1.71